**Computed geometry (isolated molecules, Å, at the energy minimum)**

11
CH5N3S2
H -1.4881 1.2382 -1.5417
N 0.0393 0.6672 -0.4621
N 0.1092 -0.8451 1.2677
S 1.3048 -0.0241 2.1187
N -0.4757 1.2465 -1.6262
H -0.2362 -1.7200 1.6244
H 0.6787 1.2365 0.0661
H 2.3943 -0.5438 1.5228
S -1.6150 -1.4003 -0.6430
H -0.2715 0.6130 -2.3920
C -0.4399 -0.4681 0.0653
SMILES: NNC(=S)NS